Conformers, computed (isolated molecules, atoms numbered as in the SMILES, hydrogens last, ±0.004 eV):

**O=C(O[C@H]1CCC[C@H](O)C1)c1nc[nH]n1**

conformer	shape	energy above the lowest (eV)
1	O1-C2-O3-C4 0°; C2-O3-C4-C5 159°; C7-C8-O9-H24 -172°; O1-C2-C11-N12 0°; O3 on C4 equatorial; O9 on C8 axial	0.000
2	O1-C2-O3-C4 -1°; C2-O3-C4-C5 158°; C7-C8-O9-H24 178°; O1-C2-C11-N12 179°; O3 on C4 axial; O9 on C8 equatorial	0.003
3	O1-C2-O3-C4 -2°; C2-O3-C4-C5 157°; C7-C8-O9-H24 -63°; O1-C2-C11-N12 -8°; O3 on C4 axial; O9 on C8 equatorial	0.024
4	O1-C2-O3-C4 -1°; C2-O3-C4-C5 158°; C7-C8-O9-H24 60°; O1-C2-C11-N12 0°; O3 on C4 equatorial; O9 on C8 axial	0.045
5	O1-C2-O3-C4 -1°; C2-O3-C4-C5 -64°; C7-C8-O9-H24 178°; O1-C2-C11-N12 0°; O3 on C4 equatorial; O9 on C8 axial	0.116

**CN(c1ccnnc1)c1cc2c(c(C#N)n1)[C@H](S)[C@@H]2SCCl**

conformer	shape	energy above the lowest (eV)
1	C1-N2-C3-C4 -127°; C1-N2-C9-C10 -169°; C12-C17-S18-H31 -54°; C17-C19-S20-C21 81°; C19-S20-C21-Cl22 66°	0.000
2	C1-N2-C3-C4 -49°; C1-N2-C9-C10 167°; C12-C17-S18-H31 -165°; C17-C19-S20-C21 -75°; C19-S20-C21-Cl22 -90°	0.035
3	C1-N2-C3-C4 -47°; C1-N2-C9-C10 167°; C12-C17-S18-H31 88°; C17-C19-S20-C21 82°; C19-S20-C21-Cl22 66°	0.037
4	C1-N2-C3-C4 -128°; C1-N2-C9-C10 -169°; C12-C17-S18-H31 89°; C17-C19-S20-C21 83°; C19-S20-C21-Cl22 66°	0.038
5	C1-N2-C3-C4 -140°; C1-N2-C9-C10 4°; C12-C17-S18-H31 90°; C17-C19-S20-C21 83°; C19-S20-C21-Cl22 67°	0.077

**OB(O)Nc1cccc2ccnnc12**

conformer	shape	energy above the lowest (eV)
1	H15-O1-B2-O3 0°; O1-B2-O3-H16 -180°; O1-B2-N4-C5 1°; B2-N4-C5-C6 0°; hydrogen bond N4-H···N13 2.11 Å	0.000
2	H15-O1-B2-O3 4°; O1-B2-O3-H16 -169°; O1-B2-N4-C5 -176°; B2-N4-C5-C6 26°	0.078
3	H15-O1-B2-O3 1°; O1-B2-O3-H16 1°; O1-B2-N4-C5 1°; B2-N4-C5-C6 -1°; hydrogen bond N4-H···N13 2.14 Å	0.098

**FC/N=C\C=C/C(F)F**

conformer	shape	energy above the lowest (eV)
1	F1-C2-N3-C4 -180°; N3-C4-C5-C6 180°; C5-C6-C7-F8 -121°	0.000
2	F1-C2-N3-C4 -179°; N3-C4-C5-C6 180°; C5-C6-C7-F8 -59°	0.066

**FC/N=C\C=C\C(F)F**

conformer	shape	energy above the lowest (eV)
1	F1-C2-N3-C4 0°; N3-C4-C5-C6 178°; C5-C6-C7-F8 120°	0.000
2	F1-C2-N3-C4 -156°; N3-C4-C5-C6 -34°; C5-C6-C7-F8 -126°	0.208
3	F1-C2-N3-C4 6°; N3-C4-C5-C6 51°; C5-C6-C7-F8 -127°	0.241
4	F1-C2-N3-C4 -84°; N3-C4-C5-C6 41°; C5-C6-C7-F8 121°	0.246

**CO[C@H]1C[C@H]2NCC[C@]2(CO[C@@]2([Si](C)(C)C)CCCNCC2)C1**

conformer	shape	energy above the lowest (eV)
1	C1-O2-C3-C4 167°; C8-C9-C10-O11 -69°; C9-C10-O11-C12 176°; C10-O11-C12-Si13 -68°; O11-C12-Si13-C14 77°	0.000
2	C1-O2-C3-C4 69°; C8-C9-C10-O11 58°; C9-C10-O11-C12 -170°; C10-O11-C12-Si13 -53°; O11-C12-Si13-C14 -44°; hydrogen bond N6-H···O11 2.15 Å	0.015
3	C1-O2-C3-C4 163°; C8-C9-C10-O11 -68°; C9-C10-O11-C12 -173°; C10-O11-C12-Si13 -58°; O11-C12-Si13-C14 83°	0.056
4	C1-O2-C3-C4 167°; C8-C9-C10-O11 -68°; C9-C10-O11-C12 -160°; C10-O11-C12-Si13 -169°; O11-C12-Si13-C14 -40°	0.090